Proton affinities, computed (isolated molecules, 298.15 K, ±0.4 kcal/mol)

**C1CCOCNC1**

| ion formed | atom | proton affinity (kcal/mol) |
| --- | --- | --- |
| C1CCOC[NH2+]C1 | N | 222.9 |

**N#CCN=CCO**

| ion formed | atom | proton affinity (kcal/mol) |
| --- | --- | --- |
| N#CC[NH+]=CCO | N | 210.5 |
| [NH+]#CCN=CCO | N | 188.8 |

**C=CCC(N)COC**

| ion formed | atom | proton affinity (kcal/mol) |
| --- | --- | --- |
| C=CCC([NH3+])COC | N | 228.0 |